# Calculated geometry (isolated molecules, Å, at the energy minimum)

20
C6H12FN
C 1.3027 -2.2134 1.5744
C -1.2823 0.9878 0.7562
H -1.8194 -0.7165 -1.3212
H -1.7215 0.9249 -1.9693
H -1.9367 0.1727 1.0600
H -0.7274 1.3105 1.6355
C 0.5888 1.6960 -0.7506
H 1.1676 2.0440 0.1049
H 0.0022 2.5328 -1.1304
H 0.6902 -3.0765 1.8288
H 1.9164 -1.9258 2.4263
H 1.2843 1.3886 -1.5328
C -0.3390 0.5451 -0.3514
H -0.4736 -0.2567 -2.3716
H 1.2332 -0.9768 -0.6655
C 0.5260 -0.6077 0.0811
N 0.4503 -1.1272 1.2350
F 2.1703 -2.6124 0.5630
C -1.1358 0.0926 -1.5782
H -1.8962 1.8181 0.4056
SMILES: CC(C)(C)/C=N/CF

20
C6H12FN
H 0.4595 -2.2678 1.4617
H -1.3567 -0.5899 -1.3429
C -0.7089 -1.2732 -0.7950
H 1.7172 -1.0428 1.6547
H 1.7035 -2.0776 0.2239
C 0.1790 -0.5280 0.2080
H -0.4642 2.6649 0.0482
C -0.6842 0.1881 1.2475
H -1.1996 1.6578 -1.2389
H -1.1734 -0.5556 1.8773
C 1.0709 -1.5392 0.9300
N 0.9007 1.5591 -1.0700
H 2.0869 -0.0035 -0.7593
F -0.2995 3.3301 -1.8225
H -0.0791 0.8268 1.8914
H -1.4668 0.7935 0.7965
C 1.0946 0.4079 -0.5701
C -0.3353 2.2597 -0.9547
H -1.3397 -1.9896 -0.2671
H -0.1051 -1.8207 -1.5187
SMILES: CC(C)(C)/C=N\CF

31
C12H17NO
C -1.5502 -1.7095 0.0254
O 1.8129 0.3609 -1.4363
C 2.0172 -0.9126 -0.8498
H 2.4365 -1.5272 -1.6432
C -2.4979 -1.8828 -1.1642
H -2.2109 -3.4832 1.0439
H -0.5933 -2.9435 1.5237
H -1.5291 -0.6111 1.9005
C 1.4706 2.5070 1.5410
H 1.3775 2.4291 2.6151
H 1.5853 4.7985 -0.9423
H -0.8211 -3.7467 -0.0225
H 2.7497 -0.8343 -0.0447
C -2.1776 -0.7423 1.0339
H -3.4494 -2.2940 -0.8256
H 1.5518 0.3793 1.2779
C 1.6972 2.6836 -1.2180
N 0.8584 -1.5941 -0.3328
H -2.3499 0.2374 0.5861
C 1.5818 3.8342 -0.4541
H 1.3828 4.6513 1.5264
C 1.7007 1.4345 -0.5979
C -1.2759 -3.0532 0.6828
H -0.4160 -0.1095 -0.9905
C 1.4702 3.7536 0.9323
H -2.0743 -2.5631 -1.9030
H -2.6968 -0.9274 -1.6518
H 1.7918 2.7274 -2.2935
C 1.5806 1.3401 0.7860
C -0.2863 -1.0708 -0.4831
H -3.1361 -1.1318 1.3782
SMILES: CC(C)(C)/C=N/COc1ccccc1

31
C12H17NO
H -0.7379 -1.8097 1.8163
H 0.7165 -1.0752 2.5167
H -4.1791 0.4828 0.4709
C 3.4584 1.1365 0.7670
H -2.8462 -1.7228 0.6060
C -0.0218 -0.9965 1.7190
H -1.1960 1.7034 -1.4391
N -0.6795 0.2890 1.8594
H -1.9202 1.7087 1.2548
H -2.9046 -1.6451 -1.1512
H 3.8129 1.9375 1.4006
C -1.5386 0.7122 1.0206
H -1.3583 -1.8839 -0.3495
C -1.3047 0.6179 -1.4426
C -3.5453 0.7785 -0.3663
C 2.2529 0.5113 1.0809
H 2.1424 -1.7115 -1.4718
C 3.7168 -0.2709 -1.1591
C 2.5231 -0.9081 -0.8573
H 5.1264 1.2472 -0.5791
H 1.6712 0.8453 1.9278
C 1.7951 -0.5201 0.2665
H -1.7950 0.3315 -2.3745
H -3.4861 1.8673 -0.3806
H 4.2784 -0.5791 -2.0298
H -0.3131 0.1716 -1.4181
C -2.3121 -1.3703 -0.2776
O 0.6290 -1.2037 0.4779
C 4.1946 0.7535 -0.3452
H -4.0269 0.4535 -1.2882
C -2.1521 0.1491 -0.2544
SMILES: CC(C)(C)/C=N\COc1ccccc1

30
C12H16ClN
H -2.0929 0.3933 -0.0308
C -1.5151 0.9910 2.5868
H -0.7780 0.2148 2.7920
C 0.7017 -1.3850 -1.5948
H -2.2352 3.5528 1.9811
H 1.0107 1.6717 1.7208
H -1.3100 -0.6634 -1.7115
C -0.2928 -0.2546 -1.6710
H -0.1242 0.3061 -2.5935
C 0.3174 -2.6833 -1.9159
H 0.5500 3.0176 0.6884
C -1.1176 1.8102 1.3561
H 0.9307 -4.7398 -2.1287
H 2.3265 -0.1446 -0.9571
H 0.2302 3.0954 2.4296
C 2.5401 -3.4706 -1.5095
C 1.2302 -3.7326 -1.8800
H 3.9712 -2.0041 -0.8869
H -3.1538 2.4616 0.9423
C 0.2533 2.4371 1.5603
C -1.1297 0.8869 0.1685
H -1.9063 3.5030 0.2449
H -1.5825 1.6397 3.4606
H -0.7087 -2.8847 -2.1948
C 2.0252 -1.1472 -1.2241
C -2.1680 2.8972 1.1125
Cl 3.6858 -4.7691 -1.4492
H -2.4858 0.5130 2.4464
C 2.9471 -2.1842 -1.1781
N -0.1193 0.6718 -0.5644
SMILES: CC(C)(C)/C=N/Cc1ccc(Cl)cc1

30
C12H16ClN
H -3.1817 1.7996 -0.7496
C -0.7236 0.9841 1.5728
C -1.8329 -0.5058 -0.1392
C -1.9741 0.7511 0.7187
C 2.8456 -2.5515 -0.8679
Cl 5.4242 -2.4404 -0.0667
H 0.7909 -2.6090 -1.4793
H 0.1605 1.2020 0.9785
H -4.0762 0.3484 1.0998
H 4.5541 0.2610 -0.0491
H 2.9941 -3.6192 -0.9336
N -0.9946 -0.8398 -1.0343
H -3.3016 1.3739 2.3113
H -0.5051 0.1064 2.1815
H -0.8948 1.8273 2.2440
C -3.1556 0.5111 1.6616
H -2.5925 -1.2632 0.0626
C 3.7300 -0.3595 -0.3684
C -2.2955 1.9785 -0.1403
C 0.1011 0.0265 -1.4387
H 0.0304 0.1220 -2.5251
C 1.4276 -0.6033 -1.0868
C 1.6173 -1.9821 -1.1772
H -2.4989 2.8324 0.5077
H -1.4806 2.2510 -0.8067
H -2.9824 -0.3630 2.2902
H 2.3599 1.2666 -0.5979
C 2.4927 0.1951 -0.6792
C 3.8928 -1.7330 -0.4648
H 0.0690 1.0330 -1.0242
SMILES: CC(C)(C)/C=N\Cc1ccc(Cl)cc1